Bonds broken and formed, calculated (gas phase, 298.15 K, bond dissociation enthalpies in kJ/mol, ±2 kJ/mol):

C#Cc1ccc(C(F)(F)F)s1 + methane (C) → CC(F)(F)F + 2-ethynylthiophene (C#Cc1cccs1); broken C-C in C#Cc1ccc(C(F)(F)F)s1 471.0, C-H in methane (C) 438.0; formed C-C in CC(F)(F)F 430.4, C-H in 2-ethynylthiophene (C#Cc1cccs1) 491.9; ΔH 909.0 - 922.3 = -13.3 kJ/mol

C=COC(C=C)C=O + chlorine (ClCl) → vinyl chloride (C=CCl) + C=COC(Cl)C=O; broken C-C in C=COC(C=C)C=O 365.6, Cl-Cl in chlorine (ClCl) 242.0; formed C-Cl in vinyl chloride (C=CCl) 396.0, C-Cl in C=COC(Cl)C=O 291.9; ΔH 607.6 - 687.9 = -80.3 kJ/mol